Geometry (calculated, gas phase, Å, at the energy minimum)

16
C3H7NO4S
O -0.3436 3.5327 0.9477
H -0.2410 -2.3145 0.2882
O -0.9096 1.5915 1.7498
H 0.9311 0.2597 -2.1719
O -0.0948 1.7906 -0.3291
H -0.1501 -1.1026 -1.9166
H -0.6591 -1.4654 1.8193
O 2.1594 -0.8775 -0.2696
N -0.4861 2.3484 0.9101
H -0.8238 0.4611 -2.4163
H 0.8211 -2.4575 1.7101
C -0.0559 -0.0235 -1.8174
S 1.1222 -0.3810 0.6607
H -1.1886 0.0750 0.0405
C -0.2263 0.3649 -0.3735
C 0.1452 -1.8021 1.1678
SMILES: C[C@H](O[N+](=O)[O-])[S@@](C)=O

13
C2H4N2O5
O -1.8091 0.9690 -0.4137
N 0.2032 1.2960 1.7100
O 0.0046 -0.0260 1.1733
O 0.6204 2.1293 0.9536
O -0.5452 0.7544 -2.1709
H 1.1978 0.3853 -0.4662
H -0.7204 -2.0058 -0.2679
H 0.3860 -1.6848 -1.6237
N -0.8009 0.6137 -0.9881
H 1.0326 -2.0929 -0.0232
O -0.0800 1.3530 2.8631
C 0.2371 -1.5773 -0.5536
C 0.2740 -0.1137 -0.1926
SMILES: C[C@H](O[N+](=O)[O-])[N+](=O)[O-]

22
C9H8N2O3
C 0.0730 -0.1407 -0.2130
C -0.6753 0.8371 0.4407
C -0.0442 1.8181 1.1898
H 0.0640 -2.0156 -1.2388
H -0.2917 -0.2268 -2.9431
H 2.0418 -0.9005 -0.5963
O -2.5203 -2.7666 1.3320
O -0.3811 -2.7708 0.9390
C -0.6109 -1.1810 -1.0599
H 3.1803 0.8625 0.7167
H -0.6196 2.5746 1.7029
N 2.5340 3.6647 2.6764
H -1.8284 0.1948 -2.1817
H -1.6272 -1.3930 -2.9456
C 2.1038 0.8525 0.6304
C -1.1289 -0.6176 -2.3685
C 1.3490 1.8289 1.2811
H -1.7545 0.8232 0.3730
O -1.8001 -1.6810 -0.4060
N -1.5300 -2.4772 0.7259
C 2.0057 2.8439 2.0534
C 1.4606 -0.1295 -0.1086
SMILES: C[C@H](O[N+](=O)[O-])c1ccc(C#N)cc1